**Electron affinities of radicals, calculated (isolated molecules, 298.15 K, ±3 kJ/mol)**

| radical | anion | electron affinity (kJ/mol) |
| --- | --- | --- |
| O=CC1CO[C](C(=O)O)C1 | O=CC1CO[C-](C(=O)O)C1 | 146.7 |
| C#CCC=NOC([CH2])=O | C#CCC=NOC([CH2-])=O | 202.2 |
| O=C[C]1COC(C(=O)O)C1 | O=C[C-]1COC(C(=O)O)C1 | 229.4 |
| C=COC(C=C[CH]C(=O)O)c1ccc(C#N)cc1 | C=COC(C=C[CH-]C(=O)O)c1ccc(C#N)cc1 | 230.6 |
| O=C(O)[CH]CC(=O)Br | O=C(O)[CH-]CC(=O)Br | 237.2 |
| [CH2]S(=O)C1C(=O)NC(=O)C1c1ccncc1 | [CH2-]S(=O)C1C(=O)NC(=O)C1c1ccncc1 | 264.4 |
| Cc1ccc(CSC(=O)[CH]c2ccncc2)cc1 | Cc1ccc(CSC(=O)[CH-]c2ccncc2)cc1 | 269.1 |
| NC(=O)c1cccc2c1[N]C(C1CC1)=C2 | NC(=O)c1cccc2cc(C3CC3)[n-]c12 | 279.2 |
| CS(=O)C1[C](c2ccncc2)C(=O)NC1=O | CS(=O)C1C(=O)NC(=O)[C-]1c1ccncc1 | 297.6 |
| CS(=O)[C]1C(=O)NC(=O)C1c1ccncc1 | CS(=O)[C-]1C(=O)NC(=O)C1c1ccncc1 | 311.0 |
| [NH]C(=O)c1cccc2cc(C3CC3)[nH]c12 | [NH-]C(=O)c1cccc2cc(C3CC3)[nH]c12 | 311.7 |
| O=C(Br)[CH]CC(=O)O | O=C(Br)[CH-]CC(=O)O | 314.6 |
| [C]#CCC=NOC(C)=O | [C-]#CCC=NOC(C)=O | 327.4 |
| [O]C(=O)CCC(=O)Br | O=C([O-])CCC(=O)Br | 375.8 |
| C=COC(C=CCC([O])=O)c1ccc(C#N)cc1 | C=COC(C=CCC(=O)[O-])c1ccc(C#N)cc1 | 395.3 |
| CS(=O)C1C(=O)[N]C(=O)C1c1ccncc1 | CS(=O)C1C(=O)[N-]C(=O)C1c1ccncc1 | 466.1 |